Electron affinities of radicals (computed, gas phase, 298.15 K, ±0.02 eV)

radical	anion	electron affinity (eV)
CC1[CH]C(=O)N(S)C1	CC1[CH-]C(=O)N(S)C1	1.848
CC1CC(=O)N([S])C1	CC1CC(=O)N([S-])C1	2.049
CO[C](N)C(=O)OCC=O	CO[C-](N)C(=O)OCC=O	1.372
COC([NH])C(=O)OCC=O	COC([NH-])C(=O)OCC=O	1.990
COC(N)C(=O)O[CH]C=O	COC(N)C(=O)O[CH-]C=O	2.137